# Bonds broken and formed (computed, gas phase, 298.15 K, bond dissociation enthalpies in kcal/mol, from a machine-learned potential, ±0.4 kcal/mol)

NCC(F)(F)F + methane (C) → ethylamine (CCN) + fluoroform (FC(F)F)
Broken: C-C in NCC(F)(F)F 94.6, C-H in methane (C) 104.7
Formed: C-C in ethylamine (CCN) 82.5, C-H in fluoroform (FC(F)F) 106.6
ΔH = 199.3 - 189.1 = 10.2 kcal/mol

NCC(F)F + hydrogen sulfide (S) → FC(F)CS + ammonia (N)
Broken: C-N in NCC(F)F 88.6, S-H in hydrogen sulfide (S) 90.9
Formed: C-S in FC(F)CS 76.4, N-H in ammonia (N) 107.2
ΔH = 179.5 - 183.6 = -4.1 kcal/mol

NCCN + chloromethane (CCl) → methane (C) + NCC(N)Cl
Broken: H-C in NCCN 90.8, C-Cl in chloromethane (CCl) 83.6
Formed: H-C in methane (C) 104.7, C-Cl in NCC(N)Cl 83.3
ΔH = 174.4 - 188.0 = -13.6 kcal/mol

NCCl + chloromethane (CCl) → CNCCl + hydrogen chloride (Cl)
Broken: N-H in NCCl 103.9, C-Cl in chloromethane (CCl) 83.6
Formed: N-C in CNCCl 86.0, H-Cl in hydrogen chloride (Cl) 103.0
ΔH = 187.5 - 189.0 = -1.5 kcal/mol